## Reaction thermochemistry (computed, gas phase, 298.15 K, ±3 kJ/mol)

reaction: type, reaction enthalpy (kJ/mol)
- CC(C)(C)c1cocc1C(=O)OCCl + Cl (hydrogen chloride) = COC(=O)c1cocc1C(C)(C)C + ClCl (chlorine): reverse of the chlorination of a saturated carbon, 119
- COC=O (methyl formate) + Cc1cocc1C(C)(C)C = COC(=O)c1cocc1C(C)(C)C + C (methane): reverse of the exchange of groups with methane, -43
- CC(=O)c1cocc1C(=O)OCCl + Cl (hydrogen chloride) = COC(=O)c1cocc1C(C)=O + ClCl (chlorine): reverse of the chlorination of a saturated carbon, 117
- CN=C(C)c1cocc1C(=O)OC + O (water) = COC(=O)c1cocc1C(C)=O + CN (methylamine): reverse of the imine formation with methylamine, 5
- CO (methanol) + NC(=O)c1cocc1C(=O)O = COC(=O)c1cocc1C(N)=O + O (water): reverse of the hydrolysis of the C(=O)-O bond, -22
- COC(=O)c1coc(Cl)c1C(N)=O + Cl (hydrogen chloride) = COC(=O)c1cocc1C(N)=O + ClCl (chlorine): reverse of the chlorination of the aromatic ring, 98
- COC(=O)c1cocc1C1(Cl)CC1 + Cl (hydrogen chloride) = COC(=O)c1cocc1C1CC1 + ClCl (chlorine): reverse of the chlorination of a saturated carbon, 116
- CCCc1cocc1C(=O)OC = COC(=O)c1cocc1C1CC1 + [H][H] (hydrogen): reverse of the opening of the three-membered ring with hydrogen, 155